Conformers (computed, gas phase, atoms numbered as in the SMILES, hydrogens last, ±0.4 kJ/mol)

**C#C[C@H]1CC[C@](N)(F)[C@H]2[C@@H]1[C@H](S)C[C@H](C(F)(F)F)CN2C**

conformer: shape | relative energy (kJ/mol)
1: C5-C6-N7-H28 -174°; C10-C11-S12-H33 -179°; C13-C14-C15-F16 -57°; C2 on C3 axial; N7 on C6 equatorial; F8 on C6 axial; N20 on C9 equatorial; C11 on C10 axial | 0.00
2: C5-C6-N7-H28 -38°; C10-C11-S12-H33 -67°; C13-C14-C15-F16 63°; C2 on C3 axial; N7 on C6 equatorial; F8 on C6 axial; N20 on C9 equatorial; C11 on C10 axial | 11.89
3: C5-C6-N7-H28 -37°; C10-C11-S12-H33 -178°; C13-C14-C15-F16 -57°; C2 on C3 axial; N7 on C6 equatorial; F8 on C6 axial; N20 on C9 equatorial; C11 on C10 axial | 14.00
4: C5-C6-N7-H28 -38°; C10-C11-S12-H33 79°; C13-C14-C15-F16 -177°; C2 on C3 axial; N7 on C6 equatorial; F8 on C6 axial; N20 on C9 equatorial; C11 on C10 axial | 16.69

**C=C[C@H](C)C[C@H](C=C)c1ccccc1**

1: C1-C2-C3-C4 -118°; C2-C3-C5-C6 -64°; C3-C5-C6-C7 -66°; C5-C6-C7-C8 117°; C5-C6-C9-C10 54° | 0.00
2: C1-C2-C3-C4 -120°; C2-C3-C5-C6 -177°; C3-C5-C6-C7 178°; C5-C6-C7-C8 114°; C5-C6-C9-C10 54° | 1.68
3: C1-C2-C3-C4 -121°; C2-C3-C5-C6 -176°; C3-C5-C6-C7 180°; C5-C6-C7-C8 -2°; C5-C6-C9-C10 -115° | 1.69
4: C1-C2-C3-C4 3°; C2-C3-C5-C6 -171°; C3-C5-C6-C7 -179°; C5-C6-C7-C8 -2°; C5-C6-C9-C10 -114° | 2.23
5: C1-C2-C3-C4 -112°; C2-C3-C5-C6 -64°; C3-C5-C6-C7 -158°; C5-C6-C7-C8 -127°; C5-C6-C9-C10 51° | 6.88

**C=C[C@H](C)C[C@@H](C=C)c1ccccc1**

1: C1-C2-C3-C4 -116°; C2-C3-C5-C6 -63°; C3-C5-C6-C7 177°; C5-C6-C7-C8 3°; C5-C6-C9-C10 114° | 0.00
2: C1-C2-C3-C4 8°; C2-C3-C5-C6 -57°; C3-C5-C6-C7 -178°; C5-C6-C7-C8 -114°; C5-C6-C9-C10 125° | 6.26
3: C1-C2-C3-C4 -119°; C2-C3-C5-C6 -176°; C3-C5-C6-C7 60°; C5-C6-C7-C8 -120°; C5-C6-C9-C10 -62° | 6.56
4: C1-C2-C3-C4 122°; C2-C3-C5-C6 -174°; C3-C5-C6-C7 60°; C5-C6-C7-C8 -120°; C5-C6-C9-C10 125° | 8.35
5: C1-C2-C3-C4 -125°; C2-C3-C5-C6 75°; C3-C5-C6-C7 170°; C5-C6-C7-C8 130°; C5-C6-C9-C10 -55° | 11.69

**C=C[C@H]1CC[C@H](P(C)C)C[C@H]1NO**

1: C1-C2-C3-C4 -5°; C5-C6-P7-C8 70°; C10-C11-N12-O13 -75°; C11-N12-O13-H33 127°; C2 on C3 equatorial; P7 on C6 equatorial; N12 on C11 axial | 0.00
2: C1-C2-C3-C4 -5°; C5-C6-P7-C8 177°; C10-C11-N12-O13 -75°; C11-N12-O13-H33 128°; C2 on C3 equatorial; P7 on C6 equatorial; N12 on C11 axial | 3.92
3: C1-C2-C3-C4 -145°; C5-C6-P7-C8 177°; C10-C11-N12-O13 -77°; C11-N12-O13-H33 127°; C2 on C3 equatorial; P7 on C6 equatorial; N12 on C11 axial | 8.73
4: C1-C2-C3-C4 128°; C5-C6-P7-C8 72°; C10-C11-N12-O13 -55°; C11-N12-O13-H33 -123°; C2 on C3 axial; P7 on C6 axial; N12 on C11 equatorial | 8.94
5: C1-C2-C3-C4 17°; C5-C6-P7-C8 175°; C10-C11-N12-O13 -74°; C11-N12-O13-H33 127°; C2 on C3 axial; P7 on C6 axial; N12 on C11 equatorial | 13.22

**C=C[C@H]1CC[C@H](P(C)C)C[C@@H]1NO**

1: C1-C2-C3-C4 119°; C5-C6-P7-C8 55°; C10-C11-N12-O13 75°; C11-N12-O13-H33 -124°; C2 on C3 equatorial; P7 on C6 equatorial; N12 on C11 equatorial | 0.00
2: C1-C2-C3-C4 -101°; C5-C6-P7-C8 70°; C10-C11-N12-O13 75°; C11-N12-O13-H33 -125°; C2 on C3 equatorial; P7 on C6 equatorial; N12 on C11 equatorial | 1.26
3: C1-C2-C3-C4 107°; C5-C6-P7-C8 70°; C10-C11-N12-O13 54°; C11-N12-O13-H33 126°; C2 on C3 equatorial; P7 on C6 equatorial; N12 on C11 equatorial | 3.63
4: C1-C2-C3-C4 116°; C5-C6-P7-C8 178°; C10-C11-N12-O13 155°; C11-N12-O13-H33 105°; C2 on C3 equatorial; P7 on C6 equatorial; N12 on C11 equatorial | 3.93
5: C1-C2-C3-C4 -101°; C5-C6-P7-C8 177°; C10-C11-N12-O13 76°; C11-N12-O13-H33 -125°; C2 on C3 equatorial; P7 on C6 equatorial; N12 on C11 equatorial | 5.03

**C=C[C@H]1CC[C@@H](P(C)C)C[C@@H]1NO**

1: C1-C2-C3-C4 122°; C5-C6-P7-C8 -175°; C10-C11-N12-O13 74°; C11-N12-O13-H33 -126°; C2 on C3 equatorial; P7 on C6 axial; N12 on C11 equatorial | 0.00
2: C1-C2-C3-C4 130°; C5-C6-P7-C8 -173°; C10-C11-N12-O13 -70°; C11-N12-O13-H33 124°; C2 on C3 equatorial; P7 on C6 axial; N12 on C11 equatorial | 1.45
3: C1-C2-C3-C4 9°; C5-C6-P7-C8 -169°; C10-C11-N12-O13 163°; C11-N12-O13-H33 127°; C2 on C3 axial; P7 on C6 equatorial; N12 on C11 axial | 7.85
4: C1-C2-C3-C4 9°; C5-C6-P7-C8 80°; C10-C11-N12-O13 163°; C11-N12-O13-H33 127°; C2 on C3 axial; P7 on C6 equatorial; N12 on C11 axial | 11.20
5: C1-C2-C3-C4 122°; C5-C6-P7-C8 -64°; C10-C11-N12-O13 77°; C11-N12-O13-H33 -128° | 14.96